Geometry, calculated (gas phase, Å, at the energy minimum):

13
C4H7NS
H 1.1703 0.4327 -1.1145
H 1.0107 0.5241 1.6609
C 0.3507 -1.0428 -0.0003
N 1.1128 -0.5789 -1.1319
H -0.9022 3.2826 0.1914
S 1.1323 -0.8101 1.6490
H -1.6519 -0.8415 0.7663
C -1.0531 -0.4349 -0.0465
C -1.0209 1.0231 0.0494
H 0.2512 -2.1258 -0.0676
H 2.0586 -0.9326 -1.0873
C -0.9452 2.2239 0.1245
H -1.5133 -0.7198 -0.9934

Structure: C#CC[C@@H](N)S

21
C7H10ClF3
C 1.9121 0.6099 -1.3101
H -0.7828 0.6100 -1.5385
H -2.1925 0.7220 0.6284
C 0.5824 0.7280 0.8558
H -2.3344 -1.2079 -0.9172
C -0.4654 0.0288 1.7083
H -0.1519 -0.9406 -2.0636
C -1.7414 -0.2311 0.9183
H 1.3627 -1.0288 -0.1044
C -1.4318 -1.0450 -0.3285
F 1.9885 -0.0121 -2.4972
H -1.0595 -2.0307 -0.0357
H 0.2322 1.7173 0.5641
Cl 2.0256 1.0150 1.8813
C 0.9094 -0.0796 -0.4000
H -0.6623 0.6425 2.5860
C -0.3854 -0.3448 -1.1840
H -0.0460 -0.9160 2.0630
H -2.4650 -0.7471 1.5492
F 1.5570 1.8796 -1.5587
F 3.1485 0.6305 -0.8167

Structure: FC(F)(F)[C@@H]1CCCC[C@H]1Cl

17
C4H8N2O2S
H 1.8690 1.3414 1.3072
H 0.5522 1.0735 -1.6290
S -0.0751 -0.3252 2.6236
H -2.2089 -1.0288 1.1525
H 2.7249 0.6782 -0.1093
O -3.1118 -0.0401 -1.1458
C -1.5147 -0.7704 0.3607
O -1.8114 1.4653 -0.2798
N -2.1945 0.3180 -0.4258
H -1.4198 -1.6109 -0.3221
C 2.0463 0.4498 0.7070
C 0.6739 0.0398 -1.3036
C -0.2071 -0.3397 0.9756
N 0.7948 -0.0305 0.1434
H 1.5746 -0.3741 -1.7513
H 2.4793 -0.3079 1.3569
H -0.1717 -0.5383 -1.6601

Structure: CN(C)C(=S)C[N+](=O)[O-]

27
C8H13F3N2O
F 0.8183 4.9741 0.0805
N 0.0830 1.1378 2.2421
C -0.1143 -2.9111 0.4935
C -0.1137 0.5747 -0.7149
H 1.4036 -2.1739 -2.1212
H -0.8192 1.5898 2.2756
H 0.1377 0.2633 -1.7174
F -1.0013 4.2289 0.9634
H -0.4065 -4.3249 -1.2495
H 1.2516 -4.1945 -0.6338
H 1.7059 -1.7427 0.3057
O 0.2754 2.9216 -0.3096
C 0.3159 -3.6590 -0.7858
C -0.7484 1.9091 -0.5764
F -0.9160 4.6092 -1.1470
N -0.0575 -0.1291 1.6285
H -1.4734 1.9427 0.2329
H 0.6964 1.7180 1.6799
C 0.5558 -2.2854 -1.4497
H -1.2457 2.1885 -1.5023
C -0.1987 4.1524 -0.1133
C 0.6691 -1.6797 -0.0375
H -1.1841 -2.7056 0.4915
C 0.1392 -0.3120 0.2691
H -0.3482 -1.9332 -1.9447
H 0.4040 -0.8295 2.1843
H 0.1711 -3.3296 1.4563

Structure: NN/C(=C\COC(F)(F)F)C1CCC1

18
C7H8N2S
S -1.5051 1.9628 1.8169
H -3.3829 3.1158 0.7802
H -0.4838 -1.5770 -0.5580
H -0.6261 0.5528 -1.3724
H 1.0194 0.6641 2.1671
H 3.0391 -1.6732 -0.6623
H -2.7540 2.0749 -1.5482
C -2.5652 2.4481 0.5693
C 0.5740 0.2567 1.2674
N 1.2326 -2.4563 -1.1017
H 3.0188 -2.9905 -1.6734
C -1.0805 1.0518 -0.5312
H 2.0122 -1.2544 1.2219
C 0.5790 -1.6316 -0.3603
N 2.5901 -2.5561 -0.8733
C 1.1271 -0.8550 0.7408
C -0.5749 0.9781 0.7471
C -2.2199 1.8889 -0.6298

Structure: N/N=C\C=C/c1cccs1

35
C11H20O2S2
O 0.7716 -0.5849 -3.0665
H 0.9327 -2.7493 -1.2886
H 2.9104 -0.5725 0.6509
H 2.1001 2.3402 1.0621
C 2.5944 0.3973 0.2582
H 0.5228 -1.2824 0.6847
H -1.4771 0.6425 3.0292
H 2.2709 -2.9330 -2.4563
H -1.7170 -0.7743 2.0323
C -2.0250 0.3571 -1.0384
C -3.1585 0.5211 -0.0274
H -0.3233 1.6109 0.8300
H -2.4940 2.0860 1.2918
H 3.2704 1.4349 2.0198
C 2.3640 1.3440 1.4233
S 1.0701 0.7676 2.5354
H -3.6497 -0.4507 0.0795
H 2.6321 -2.4843 -0.7697
C -1.5540 0.3052 1.9940
H -2.4616 0.1336 -2.0119
H -1.6331 -1.5210 -0.0890
H -3.9112 1.2027 -0.4284
C -2.7428 1.0224 1.3524
O 3.1482 -0.2915 -2.4534
H 3.4004 0.7795 -0.3660
C 1.9155 -2.3931 -1.5816
H -0.7455 -1.2816 -1.5688
C -1.0691 -0.7813 -0.6616
H 1.0518 1.1692 -1.0495
C 1.3457 0.2082 -0.6098
S 1.8206 -0.7025 -2.0932
H -3.6020 0.9478 2.0218
H -1.4817 1.2975 -1.1665
C -0.2317 0.6186 1.2836
C 0.1559 -0.3838 0.1780

Structure: CS(=O)(=O)[C@@H]1CCS[C@@H]2CCCCC[C@@H]12